Reaction enthalpies from bond strengths (computed, gas phase, 298.15 K, bond dissociation enthalpies in kJ/mol, ±2 kJ/mol)

CC(=O)NCCCCNC(C)=O + Br → CC(=O)NCCCCBr + CC(N)=O: ΔH 10 kJ/mol
  broken: C-N in CC(=O)NCCCCNC(C)=O 416, Br-H in Br 365
  formed: C-Br in CC(=O)NCCCCBr 304, N-H in CC(N)=O 467